# Proton affinities, computed (isolated molecules, 298.15 K, ±0.016 eV)

## OC1C=N1

| ion formed | atom | proton affinity (eV) |
| --- | --- | --- |
| OC1C=[NH+]1 | N | 8.433 |
| [OH2+]C1C=N1 | O | 7.657 |

## SC1C=N1

| ion formed | atom | proton affinity (eV) |
| --- | --- | --- |
| SC1C=[NH+]1 | N | 8.308 |
| [SH2+]C1C=N1 | S | 7.866 |

## [SiH3]C1C=N1

| ion formed | atom | proton affinity (eV) |
| --- | --- | --- |
| [SiH3]C1C=[NH+]1 | N | 8.442 |